Conformers, calculated (isolated molecules, atoms numbered as in the SMILES, hydrogens last, ±0.1 kcal/mol)

C#CCCC(=O)/N=C\c1ccccc1

{"conformer": "1", "shape": "C2-C3-C4-C5 73°; C3-C4-C5-O6 12°; C4-C5-N7-C8 93°; N7-C8-C9-C10 11°", "energy_above_the_lowest_kcal_per_mol": 0.00}
{"conformer": "2", "shape": "C2-C3-C4-C5 179°; C3-C4-C5-O6 4°; C4-C5-N7-C8 86°; N7-C8-C9-C10 23°", "energy_above_the_lowest_kcal_per_mol": 0.07}
{"conformer": "3", "shape": "C2-C3-C4-C5 178°; C3-C4-C5-O6 5°; C4-C5-N7-C8 85°; N7-C8-C9-C10 -156°", "energy_above_the_lowest_kcal_per_mol": 0.08}

C#CCCC(=O)/N=C/c1ccncc1

{"conformer": "1", "shape": "C2-C3-C4-C5 -57°; C3-C4-C5-O6 138°; C4-C5-N7-C8 128°; N7-C8-C9-C10 180°", "energy_above_the_lowest_kcal_per_mol": 0.00}
{"conformer": "2", "shape": "C2-C3-C4-C5 69°; C3-C4-C5-O6 25°; C4-C5-N7-C8 134°; N7-C8-C9-C10 -1°", "energy_above_the_lowest_kcal_per_mol": 0.26}
{"conformer": "3", "shape": "C2-C3-C4-C5 -179°; C3-C4-C5-O6 0°; C4-C5-N7-C8 178°; N7-C8-C9-C10 1°", "energy_above_the_lowest_kcal_per_mol": 0.83}

C#CCCC(=O)/N=C\c1ccncc1

{"conformer": "1", "shape": "C2-C3-C4-C5 75°; C3-C4-C5-O6 16°; C4-C5-N7-C8 95°; N7-C8-C9-C10 -162°", "energy_above_the_lowest_kcal_per_mol": 0.00}
{"conformer": "2", "shape": "C2-C3-C4-C5 -179°; C3-C4-C5-O6 -2°; C4-C5-N7-C8 -89°; N7-C8-C9-C10 155°", "energy_above_the_lowest_kcal_per_mol": 0.26}
{"conformer": "3", "shape": "C2-C3-C4-C5 73°; C3-C4-C5-O6 36°; C4-C5-N7-C8 101°; N7-C8-C9-C10 42°", "energy_above_the_lowest_kcal_per_mol": 0.32}
{"conformer": "4", "shape": "C2-C3-C4-C5 -62°; C3-C4-C5-O6 153°; C4-C5-N7-C8 114°; N7-C8-C9-C10 29°", "energy_above_the_lowest_kcal_per_mol": 0.72}

C=C(C)/C=N\C(=O)CC#CC

{"conformer": "1", "shape": "C1-C2-C4-N5 179°; C4-N5-C6-O7 84°; N5-C6-C8-C9 48°", "energy_above_the_lowest_kcal_per_mol": 0.00}
{"conformer": "2", "shape": "C1-C2-C4-N5 179°; C4-N5-C6-O7 84°; N5-C6-C8-C9 47°", "energy_above_the_lowest_kcal_per_mol": 0.02}
{"conformer": "3", "shape": "C1-C2-C4-N5 -179°; C4-N5-C6-O7 80°; N5-C6-C8-C9 166°", "energy_above_the_lowest_kcal_per_mol": 1.62}
{"conformer": "4", "shape": "C1-C2-C4-N5 179°; C4-N5-C6-O7 -81°; N5-C6-C8-C9 -156°", "energy_above_the_lowest_kcal_per_mol": 1.64}

C=C(C)/C=N/C(=O)CC(=O)O

{"conformer": "1", "shape": "C1-C2-C4-N5 180°; C4-N5-C6-O7 -48°; N5-C6-C8-C9 -169°; C6-C8-C9-O10 165°; C8-C9-O11-H20 6°; hydrogen bond O11-H···O7 1.75 Å", "energy_above_the_lowest_kcal_per_mol": 0.00}
{"conformer": "2", "shape": "C1-C2-C4-N5 -180°; C4-N5-C6-O7 60°; N5-C6-C8-C9 74°; C6-C8-C9-O10 6°; C8-C9-O11-H20 -178°", "energy_above_the_lowest_kcal_per_mol": 0.04}
{"conformer": "3", "shape": "C1-C2-C4-N5 -180°; C4-N5-C6-O7 29°; N5-C6-C8-C9 -54°; C6-C8-C9-O10 -142°; C8-C9-O11-H20 -7°; hydrogen bond O11-H···N5 1.81 Å", "energy_above_the_lowest_kcal_per_mol": 0.72}
{"conformer": "4", "shape": "C1-C2-C4-N5 179°; C4-N5-C6-O7 -46°; N5-C6-C8-C9 -179°; C6-C8-C9-O10 96°; C8-C9-O11-H20 177°", "energy_above_the_lowest_kcal_per_mol": 0.97}

C=C(C)/C=N/C(=O)CCC(=O)O

{"conformer": "1", "shape": "C1-C2-C4-N5 -178°; C4-N5-C6-O7 64°; N5-C6-C8-C9 156°; C6-C8-C9-C10 -63°; C8-C9-C10-O11 -2°", "energy_above_the_lowest_kcal_per_mol": 0.00}
{"conformer": "2", "shape": "C1-C2-C4-N5 -178°; C4-N5-C6-O7 59°; N5-C6-C8-C9 162°; C6-C8-C9-C10 -64°; C8-C9-C10-O11 -6°", "energy_above_the_lowest_kcal_per_mol": 0.04}
{"conformer": "3", "shape": "C1-C2-C4-N5 -179°; C4-N5-C6-O7 46°; N5-C6-C8-C9 179°; C6-C8-C9-C10 -179°; C8-C9-C10-O11 1°", "energy_above_the_lowest_kcal_per_mol": 1.53}
{"conformer": "4", "shape": "C1-C2-C4-N5 -179°; C4-N5-C6-O7 47°; N5-C6-C8-C9 177°; C6-C8-C9-C10 -61°; C8-C9-C10-O11 158°", "energy_above_the_lowest_kcal_per_mol": 2.00}
{"conformer": "5", "shape": "C1-C2-C4-N5 180°; C4-N5-C6-O7 -42°; N5-C6-C8-C9 178°; C6-C8-C9-C10 179°; C8-C9-C10-O11 118°", "energy_above_the_lowest_kcal_per_mol": 2.66}